Deprotonation enthalpies (calculated, gas phase, 298.15 K, ±0.5 kcal/mol)

**CC(C)(C)c1cccc(S(=O)(=O)NCN)c1**

ion formed: atom; deprotonation enthalpy (kcal/mol)
CC(C)(C)c1cccc(S(=O)(=O)[N-]CN)c1: N; 341.1

**O=C(O)Cc1nnno1**

O=C(O)[CH-]c1nnno1: C; 323.8
O=C([O-])Cc1nnno1: O; 327.0

**CNC(=O)NCSC**

CNC(=O)[N-]CSC: N; 354.3
C[N-]C(=O)NCSC: N; 355.2

**Nc1ccc(C#CCOC(F)(F)F)cc1**

[NH-]c1ccc(C#CCOC(F)(F)F)cc1: N; 352.2

**CC(C)(C)c1cccc(NCC(N)=O)c1**

CC(C)(C)c1cccc(NCC([NH-])=O)c1: N; 350.2
CC(C)(C)c1cccc([N-]CC(N)=O)c1: N; 355.0
CC(C)(C)c1cccc(N[CH-]C(N)=O)c1: C; 366.5

**CN(C)CC=CC(=O)CS**

CN(C)CC=CC(=O)C[S-]: S; 341.4
CN(C)CC=CC(=O)[CH-]S: C; 351.4

**C=CC(OC(C)=O)SC#N**

C=CC(OC([CH2-])=O)SC#N: C; 353.6

**OB(O)c1ccccc1**

[O-]B(O)c1ccccc1: O; 352.4